Bond dissociation enthalpies (calculated, isolated molecules, 298.15 K, some bonds left out, ±0.03 eV)

**N#Cc1c[nH]c(S(=O)(=O)NC(OCC[N+](=O)[O-])C(F)(F)F)n1**

bond: radicals formed, bond dissociation enthalpy (eV)
N-S: N#Cc1c[nH]c([S](=O)=O)n1 + [NH]C(OCC[N+](=O)[O-])C(F)(F)F, 3.481
C-O: N#Cc1c[nH]c(S(=O)(=O)N[CH]C(F)(F)F)n1 + [O]CC[N+](=O)[O-], 3.818
C-S: N#Cc1c[nH][c]n1 + O=[N+]([O-])CCOC(N[S](=O)=O)C(F)(F)F, 3.866
C-C: [CH2]OC(NS(=O)(=O)c1nc(C#N)c[nH]1)C(F)(F)F + [CH2][N+](=O)[O-], 3.940
C-C: N#Cc1c[nH]c(S(=O)(=O)N[CH]OCC[N+](=O)[O-])n1 + F[C](F)F, 3.958
C-O: N#Cc1c[nH]c(S(=O)(=O)NC([O])C(F)(F)F)n1 + [CH2]C[N+](=O)[O-], 4.011
C-N: N#Cc1c[nH]c(S([NH])(=O)=O)n1 + O=[N+]([O-])CCO[CH]C(F)(F)F, 4.065
C-H: N#Cc1c[nH]c(S(=O)(=O)NC(O[CH]C[N+](=O)[O-])C(F)(F)F)n1 + hydrogen atom ([H]), 4.085
C-H: N#Cc1c[nH]c(S(=O)(=O)N[C](OCC[N+](=O)[O-])C(F)(F)F)n1 + hydrogen atom ([H]), 4.185
C-H: N#Cc1c[nH]c(S(=O)(=O)NC(OC[CH][N+](=O)[O-])C(F)(F)F)n1 + hydrogen atom ([H]), 4.284
N-H: N#CC1=C[N]C(S(=O)(=O)NC(OCC[N+](=O)[O-])C(F)(F)F)=N1 + hydrogen atom ([H]), 4.385
N-H: N#Cc1c[nH]c(S(=O)(=O)[N]C(OCC[N+](=O)[O-])C(F)(F)F)n1 + hydrogen atom ([H]), 4.789
C-H: N#Cc1[c][nH]c(S(=O)(=O)NC(OCC[N+](=O)[O-])C(F)(F)F)n1 + hydrogen atom ([H]), 5.319
C-F: N#Cc1c[nH]c(S(=O)(=O)NC(OCC[N+](=O)[O-])[C](F)F)n1 + fluorine atom ([F]), 5.525
C-C: [C]#N + O=[N+]([O-])CCOC(NS(=O)(=O)c1n[c]c[nH]1)C(F)(F)F, 5.974

**N#Cc1c[nH]nc1Cl**

C-Cl: N#Cc1[c]n[nH]c1 + chlorine atom ([Cl]), 4.324
N-H: N#CC1=C[N]N=C1Cl + hydrogen atom ([H]), 4.669
C-H: N#Cc1[c][nH]nc1Cl + hydrogen atom ([H]), 5.248
C-C: [C]#N + Clc1[c]c[nH]n1, 6.129

**N#Cc1cc(C(=O)N(B(O)O)c2cncs2)c(Cl)c(C(N)(F)F)c1**

C-N: N#Cc1cc([C]=O)c(Cl)c(C(N)(F)F)c1 + OB(O)[N]c1cncs1, 3.515
C-Cl: N#Cc1cc(C(=O)N(B(O)O)c2cncs2)[c]c(C(N)(F)F)c1 + chlorine atom ([Cl]), 3.900
C-N: N#Cc1cc([C](F)F)c(Cl)c(C(=O)N(B(O)O)c2cncs2)c1 + amino radical ([NH2]), 4.002
C-C: N#Cc1c[c]c(Cl)c(C(N)(F)F)c1 + O=[C]N(B(O)O)c1cncs1, 4.385
C-C: N#Cc1c[c]c(Cl)c(C(=O)N(B(O)O)c2cncs2)c1 + N[C](F)F, 4.465
N-H: N#Cc1cc(C(=O)N(B(O)O)c2cncs2)c(Cl)c(C([NH])(F)F)c1 + hydrogen atom ([H]), 4.652
B-N: N#Cc1cc(C(=O)[N]c2cncs2)c(Cl)c(C(N)(F)F)c1 + O[B]O, 4.743
C-F: N#Cc1cc([C](N)F)c(Cl)c(C(=O)N(B(O)O)c2cncs2)c1 + fluorine atom ([F]), 4.760
C-H: N#Cc1cc(C(=O)N(B(O)O)c2cn[c]s2)c(Cl)c(C(N)(F)F)c1 + hydrogen atom ([H]), 4.798
C-H: N#Cc1cc(C(=O)N(B(O)O)c2[c]ncs2)c(Cl)c(C(N)(F)F)c1 + hydrogen atom ([H]), 4.977
C-H: N#Cc1[c]c(C(=O)N(B(O)O)c2cncs2)c(Cl)c(C(N)(F)F)c1 + hydrogen atom ([H]), 4.993
C-H: N#Cc1[c]c(C(N)(F)F)c(Cl)c(C(=O)N(B(O)O)c2cncs2)c1 + hydrogen atom ([H]), 5.025
C-N: N#Cc1cc(C(=O)[N]B(O)O)c(Cl)c(C(N)(F)F)c1 + [c]1cncs1, 5.027
O-H: N#Cc1cc(C(=O)N(B([O])O)c2cncs2)c(Cl)c(C(N)(F)F)c1 + hydrogen atom ([H]), 5.234
C-C: [C]#N + NC(F)(F)c1c[c]cc(C(=O)N(B(O)O)c2cncs2)c1Cl, 5.748
B-O: N#Cc1cc(C(=O)N([B]O)c2cncs2)c(Cl)c(C(N)(F)F)c1 + hydroxyl radical ([OH]), 6.566

**N#Cc1cc(C(CO)C(N)=O)c(C=NO)cc1C(F)F**

N-O: [N]=Cc1cc(C(F)F)c(C#N)cc1C(CO)C(N)=O + hydroxyl radical ([OH]), 2.702
C-C: N#Cc1cc([CH]C(N)=O)c(C=NO)cc1C(F)F + [CH2]O, 3.289
C-C: N#Cc1cc([CH]CO)c(C=NO)cc1C(F)F + N[C]=O, 3.409
O-H: N#Cc1cc(C(CO)C(N)=O)c(C=N[O])cc1C(F)F + hydrogen atom ([H]), 3.690
C-H: N#Cc1cc([C](CO)C(N)=O)c(C=NO)cc1C(F)F + hydrogen atom ([H]), 3.932
C-H: N#Cc1cc(C([CH]O)C(N)=O)c(C=NO)cc1C(F)F + hydrogen atom ([H]), 4.108
C-H: N#Cc1cc(C(CO)C(N)=O)c(C=NO)cc1[C](F)F + hydrogen atom ([H]), 4.176
C-O: [CH2]C(C(N)=O)c1cc(C#N)c(C(F)F)cc1C=NO + hydroxyl radical ([OH]), 4.185
C-C: N#Cc1c[c]c(C=NO)cc1C(F)F + NC(=O)[CH]CO, 4.295
C-H: N#Cc1cc(C(CO)C(N)=O)c([C]=NO)cc1C(F)F + hydrogen atom ([H]), 4.447
C-N: N#Cc1cc(C([C]=O)CO)c(C=NO)cc1C(F)F + amino radical ([NH2]), 4.472
C-F: N#Cc1cc(C(CO)C(N)=O)c(C=NO)cc1[CH]F + fluorine atom ([F]), 4.562
C-C: N#Cc1[c]cc(C=NO)c(C(CO)C(N)=O)c1 + F[CH]F, 4.619
O-H: N#Cc1cc(C(C[O])C(N)=O)c(C=NO)cc1C(F)F + hydrogen atom ([H]), 4.666
C-C: N#Cc1cc(C(CO)C(N)=O)[c]cc1C(F)F + [CH]=NO, 4.852
C-H: N#Cc1[c]c(C(CO)C(N)=O)c(C=NO)cc1C(F)F + hydrogen atom ([H]), 4.964
C-H: N#Cc1cc(C(CO)C(N)=O)c(C=NO)[c]c1C(F)F + hydrogen atom ([H]), 4.983
N-H: N#Cc1cc(C(CO)C([NH])=O)c(C=NO)cc1C(F)F + hydrogen atom ([H]), 5.023
C-C: [C]#N + NC(=O)C(CO)c1c[c]c(C(F)F)cc1C=NO, 5.716

**N#Cc1cc(C=Nc2cc(F)nc(N)n2)co1**

C-N: [N]=Cc1coc(C#N)c1 + Nc1n[c]cc(F)n1, 4.056
C-H: N#Cc1cc([C]=Nc2cc(F)nc(N)n2)co1 + hydrogen atom ([H]), 4.402
N-H: N#Cc1cc(C=Nc2cc(F)nc([NH])n2)co1 + hydrogen atom ([H]), 4.543
C-N: N#Cc1cc(C=Nc2cc(F)n[c]n2)co1 + amino radical ([NH2]), 4.875
C-C: N#Cc1c[c]co1 + [CH]=Nc1cc(F)nc(N)n1, 5.082
C-H: N#Cc1cc(C=Nc2[c]c(F)nc(N)n2)co1 + hydrogen atom ([H]), 5.172
C-H: N#Cc1cc(C=Nc2cc(F)nc(N)n2)[c]o1 + hydrogen atom ([H]), 5.221
C-H: N#Cc1[c]c(C=Nc2cc(F)nc(N)n2)co1 + hydrogen atom ([H]), 5.314
C-F: N#Cc1cc(C=Nc2c[c]nc(N)n2)co1 + fluorine atom ([F]), 5.508
C-C: [C]#N + Nc1nc(F)cc(N=Cc2c[c]oc2)n1, 5.967

**N#Cc1cc(F)cc(C(=O)O)c1S(N)(=O)=O**

C-S: N#Cc1[c]c(C(=O)O)cc(F)c1 + N[S](=O)=O, 3.386
N-S: N#Cc1cc(F)cc(C(=O)O)c1[S](=O)=O + amino radical ([NH2]), 3.429
C-C: N#Cc1cc(F)c[c]c1S(N)(=O)=O + O=[C]O, 4.378
C-O: N#Cc1cc(F)cc([C]=O)c1S(N)(=O)=O + hydroxyl radical ([OH]), 4.671
N-H: N#Cc1cc(F)cc(C(=O)O)c1S([NH])(=O)=O + hydrogen atom ([H]), 4.777
O-H: N#Cc1cc(F)cc(C([O])=O)c1S(N)(=O)=O + hydrogen atom ([H]), 4.853
C-H: N#Cc1cc(F)[c]c(C(=O)O)c1S(N)(=O)=O + hydrogen atom ([H]), 5.069
C-H: N#Cc1[c]c(F)cc(C(=O)O)c1S(N)(=O)=O + hydrogen atom ([H]), 5.105
C-F: N#Cc1c[c]cc(C(=O)O)c1S(N)(=O)=O + fluorine atom ([F]), 5.458
C-C: [C]#N + NS(=O)(=O)c1[c]cc(F)cc1C(=O)O, 5.531